**Calculated bond dissociation enthalpies (gas phase, 298.15 K, ±2 kJ/mol)**

SC1CN(c2ccccc2)CCO1:

bond  radicals formed               bond dissociation enthalpy (kJ/mol)
C-S   [SH] + [CH]1CN(c2ccccc2)CCO1  311.0
C-N   SC1C[N]CCO1 + [c]1ccccc1      403.5
S-H   [S]C1CN(c2ccccc2)CCO1 + [H]   368.1
C-H   S[C]1CN(c2ccccc2)CCO1 + [H]   397.7
C-H   SC1[CH]N(c2ccccc2)CCO1 + [H]  377.0
C-H   SC1CN(c2[c]cccc2)CCO1 + [H]   468.2
C-H   SC1CN(c2c[c]ccc2)CCO1 + [H]   470.7
C-H   SC1CN(c2cc[c]cc2)CCO1 + [H]   475.1
C-H   SC1CN(c2ccccc2)[CH]CO1 + [H]  390.0
C-H   SC1CN(c2ccccc2)C[CH]O1 + [H]  407.7

NCC=CC[N+](=O)[O-]:

bond  radicals formed                bond dissociation enthalpy (kJ/mol)
C-N   [NH2] + [CH2]C=CC[N+](=O)[O-]  298.1
C-C   [CH2]N + [CH]=CC[N+](=O)[O-]   397.0
C-C   [CH]=CCN + [CH2][N+](=O)[O-]   424.1
N-H   [NH]CC=CC[N+](=O)[O-] + [H]    420.2
C-H   N[CH]C=CC[N+](=O)[O-] + [H]    316.4
C-H   NC[C]=CC[N+](=O)[O-] + [H]     454.4
C-H   NCC=[C]C[N+](=O)[O-] + [H]     458.9
C-H   NCC=C[CH][N+](=O)[O-] + [H]    354.2
C-N   [CH2]C=CCN + O=[N+][O-]        194.9

CN(C)C=Cc1ccc(C#N)cc1:

bond  radicals formed                  bond dissociation enthalpy (kJ/mol)
C-N   [CH3] + C[N]C=Cc1ccc(C#N)cc1     271.1
C-N   C[N]C + [CH]=Cc1ccc(C#N)cc1      408.0
C-C   [CH]=CN(C)C + N#Cc1cc[c]cc1      501.5
C-C   CN(C)C=Cc1cc[c]cc1 + [C]#N       567.5
C-H   [CH2]N(C)C=Cc1ccc(C#N)cc1 + [H]  378.4
C-H   CN(C)[C]=Cc1ccc(C#N)cc1 + [H]    445.7
C-H   CN(C)C=[C]c1ccc(C#N)cc1 + [H]    442.4
C-H   CN(C)C=Cc1[c]cc(C#N)cc1 + [H]    468.5
C-H   CN(C)C=Cc1c[c]c(C#N)cc1 + [H]    476.8

CN=C(CO)c1ccc(C#N)cc1:

bond  radicals formed                  bond dissociation enthalpy (kJ/mol)
C-N   [CH3] + [N]=C(CO)c1ccc(C#N)cc1   318.9
C-C   CN=[C]c1ccc(C#N)cc1 + [CH2]O     351.6
C-O   [CH2]C(=NC)c1ccc(C#N)cc1 + [OH]  361.0
C-C   CN=[C]CO + N#Cc1cc[c]cc1         428.0
C-C   CN=C(CO)c1cc[c]cc1 + [C]#N       556.3
C-H   [CH2]N=C(CO)c1ccc(C#N)cc1 + [H]  359.8
C-H   CN=C([CH]O)c1ccc(C#N)cc1 + [H]   331.4
O-H   CN=C(C[O])c1ccc(C#N)cc1 + [H]    452.4
C-H   CN=C(CO)c1[c]cc(C#N)cc1 + [H]    475.4
C-H   CN=C(CO)c1c[c]c(C#N)cc1 + [H]    479.7

O=C(C=C[N+](=O)[O-])Cc1ccccc1:

bond  radicals formed                         bond dissociation enthalpy (kJ/mol)
C-C   O=[C]Cc1ccccc1 + [CH]=C[N+](=O)[O-]     404.4
C-C   O=[C]C=C[N+](=O)[O-] + [CH2]c1ccccc1    271.1
C-C   [CH2]C(=O)C=C[N+](=O)[O-] + [c]1ccccc1  402.5
C-H   O=C([C]=C[N+](=O)[O-])Cc1ccccc1 + [H]   459.7
C-H   O=C(C=[C][N+](=O)[O-])Cc1ccccc1 + [H]   482.8
C-H   O=C([CH]c1ccccc1)C=C[N+](=O)[O-] + [H]  351.6
C-H   O=C(C=C[N+](=O)[O-])Cc1[c]cccc1 + [H]   471.9
C-H   O=C(C=C[N+](=O)[O-])Cc1c[c]ccc1 + [H]   472.5
C-H   O=C(C=C[N+](=O)[O-])Cc1cc[c]cc1 + [H]   473.5
C-N   [CH]=CC(=O)Cc1ccccc1 + O=[N+][O-]       288.1

N#Cc1ccc(-c2cc(C#N)n[nH]2)cc1:

bond  radicals formed                        bond dissociation enthalpy (kJ/mol)
C-C   [C]#N + N#Cc1cc(-c2cc[c]cc2)[nH]n1     555.3
C-C   N#Cc1cc[c]cc1 + N#Cc1c[c][nH]n1        525.6
C-C   N#Cc1ccc(-c2c[c]n[nH]2)cc1 + [C]#N     570.5
C-H   N#Cc1[c]cc(-c2cc(C#N)n[nH]2)cc1 + [H]  480.9
C-H   N#Cc1c[c]c(-c2cc(C#N)n[nH]2)cc1 + [H]  471.1
C-H   N#Cc1ccc(-c2[c]c(C#N)n[nH]2)cc1 + [H]  510.3
N-H   N#CC1=N[N]C(c2ccc(C#N)cc2)=C1 + [H]    424.5